Vibrations (calculated, gas phase, harmonic):

**C=C(CO)n1nnnc1C(F)(F)C(=O)OCCO, C8H10F2N4O4**

Frequencies (harmonic, cm-1): 23, 29, 43, 72, 88, 102, 116, 127, 140, 154, 175, 222, 254, 267, 301, 310, 343, 345, 366, 384, 446, 456, 521, 527, 535, 549, 624, 715, 729, 744, 762, 783, 827, 867, 903, 924, 950, 996, 998, 1020, 1034, 1101, 1104, 1116, 1135, 1152, 1153, 1168, 1203, 1227, 1261, 1305, 1312, 1320, 1346, 1400, 1406, 1420, 1424, 1435, 1449, 1488, 1501, 1502, 1506, 1557, 1724, 1834, 3022, 3046, 3086, 3101, 3102, 3165, 3181, 3283, 3742, 3840
Zero-point energy: 5.511 eV
Entropy at 298.15 K (vibrations below 60 cm^-1 counted as 60): 561.8 J/(mol K)
Rotational constants (GHz): 0.766, 0.275, 0.238

**C=C/C=C(/C(=O)SC)c1cccs1, C10H10OS2**

Frequencies (harmonic, cm-1): 24, 41, 69, 81, 105, 125, 127, 180, 217, 226, 258, 315, 339, 387, 468, 501, 534, 572, 627, 671, 689, 712, 714, 744, 764, 833, 853, 873, 918, 942, 957, 965, 980, 988, 1026, 1054, 1082, 1105, 1182, 1226, 1255, 1320, 1346, 1354, 1389, 1451, 1467, 1478, 1481, 1564, 1632, 1668, 1714, 3063, 3150, 3163, 3165, 3167, 3179, 3214, 3228, 3247, 3254
Zero-point energy: 4.675 eV
Entropy at 298.15 K (vibrations below 60 cm^-1 counted as 60): 494.8 J/(mol K)
Rotational constants (GHz): 0.718, 0.543, 0.346

**C=C[C@H](CO)C[C@H](C=C)c1ccncc1, C13H17NO**

Frequencies (harmonic, cm-1): 30, 36, 59, 72, 79, 104, 136, 173, 206, 231, 251, 285, 314, 368, 386, 408, 436, 452, 516, 546, 569, 630, 671, 679, 720, 762, 784, 826, 842, 888, 930, 943, 944, 965, 973, 982, 1004, 1009, 1014, 1022, 1030, 1042, 1074, 1091, 1098, 1105, 1126, 1154, 1203, 1225, 1236, 1243, 1263, 1289, 1317, 1323, 1332, 1346, 1357, 1379, 1398, 1418, 1424, 1447, 1454, 1458, 1494, 1524, 1532, 1608, 1647, 1687, 1688, 3012, 3023, 3024, 3042, 3088, 3105, 3133, 3140, 3154, 3156, 3167, 3170, 3185, 3194, 3241, 3242, 3803
Zero-point energy: 7.447 eV
Entropy at 298.15 K (vibrations below 60 cm^-1 counted as 60): 516.5 J/(mol K)
Rotational constants (GHz): 0.855, 0.387, 0.350